**Bond dissociation enthalpy by substituent, calculated (gas phase, 298.15 K, ±2 kJ/mol)**

substituent: molecule; product; bond dissociation enthalpy (kJ/mol)
- tert-butyl: CC(C)(C)CNCCN; CC(C)(C)C[N]CCN + [H]; 386.8
- isopropyl: CC(C)CNCCN; CC(C)C[N]CCN + [H]; 390.0
- amino: NCCNCN; NCC[N]CN + [H]; 390.4
- H: CNCCN; C[N]CCN + [H]; 390.8
- ethyl: CCCNCCN; CCC[N]CCN + [H]; 390.9
- aminomethyl: NCCNCCN; NCC[N]CCN + [H]; 391.7
- hydroxymethyl: NCCNCCO; NCC[N]CCO + [H]; 392.0
- methyl: CCNCCN; CC[N]CCN + [H]; 392.4
- vinyl: C=CCNCCN; C=CC[N]CCN + [H]; 393.0
- carbamoyl: NCCNCC(N)=O; NCC[N]CC(N)=O + [H]; 393.3
- benzyl: NCCNCCc1ccccc1; NCC[N]CCc1ccccc1 + [H]; 393.5
- cyclopropyl: NCCNCC1CC1; NCC[N]CC1CC1 + [H]; 395.5
- dimethylamino: CN(C)CNCCN; CN(C)C[N]CCN + [H]; 395.7
- methylthio: CSCNCCN; CSC[N]CCN + [H]; 397.1
- formyl: NCCNCC=O; NCC[N]CC=O + [H]; 399.2
- trifluoromethyl: NCCNCC(F)(F)F; NCC[N]CC(F)(F)F + [H]; 399.6
- acetyl: CC(=O)CNCCN; CC(=O)C[N]CCN + [H]; 399.9
- phenyl: NCCNCc1ccccc1; NCC[N]Cc1ccccc1 + [H]; 400.6
- acetamido: CC(=O)NCNCCN; CC(=O)NC[N]CCN + [H]; 401.5
- ethynyl: C#CCNCCN; C#CC[N]CCN + [H]; 402.7
- methylsulfonyl: CS(=O)(=O)CNCCN; CS(=O)(=O)C[N]CCN + [H]; 403.1
- cyano: N#CCNCCN; N#CC[N]CCN + [H]; 403.5
- mercapto: NCCNCS; NCC[N]CS + [H]; 403.7
- carboxy: NCCNCC(=O)O; NCC[N]CC(=O)O + [H]; 403.8
- methoxy: COCNCCN; COC[N]CCN + [H]; 405.6
- methoxycarbonyl: COC(=O)CNCCN; COC(=O)C[N]CCN + [H]; 406.1
- acetoxy: CC(=O)OCNCCN; CC(=O)OC[N]CCN + [H]; 406.2
- hydroxy: NCCNCO; NCC[N]CO + [H]; 410.2
- chloro: NCCNCCl; NCC[N]CCl + [H]; 412.5
- fluoro: NCCNCF; NCC[N]CF + [H]; 416.8
- bromo: NCCNCBr; NCC[N]CBr + [H]; 419.3
- nitro: NCCNC[N+](=O)[O-]; NCC[N]C[N+](=O)[O-] + [H]; 421.9

- fluoro: CC(C)c1cccc(OCF)c1; CC(C)c1c[c]ccc1 + [O]CF; 412.3
- methylthio: CSCOc1cccc(C(C)C)c1; CSC[O] + CC(C)c1c[c]ccc1; 417.1
- acetoxy: CC(=O)OCOc1cccc(C(C)C)c1; CC(=O)OC[O] + CC(C)c1c[c]ccc1; 417.9
- hydroxy: CC(C)c1cccc(OCO)c1; CC(C)c1c[c]ccc1 + [O]CO; 418.0
- chloro: CC(C)c1cccc(OCCl)c1; CC(C)c1c[c]ccc1 + [O]CCl; 419.1
- bromo: CC(C)c1cccc(OCBr)c1; CC(C)c1c[c]ccc1 + [O]CBr; 420.2
- mercapto: CC(C)c1cccc(OCS)c1; CC(C)c1c[c]ccc1 + [O]CS; 420.3
- methoxy: COCOc1cccc(C(C)C)c1; COC[O] + CC(C)c1c[c]ccc1; 420.6
- amino: CC(C)c1cccc(OCN)c1; CC(C)c1c[c]ccc1 + NC[O]; 422.9
- dimethylamino: CC(C)c1cccc(OCN(C)C)c1; CC(C)c1c[c]ccc1 + CN(C)C[O]; 423.3
- carbamoyl: CC(C)c1cccc(OCC(N)=O)c1; CC(C)c1c[c]ccc1 + NC(=O)C[O]; 423.7
- cyclopropyl: CC(C)c1cccc(OCC2CC2)c1; CC(C)c1c[c]ccc1 + [O]CC1CC1; 423.8
- tert-butyl: CC(C)c1cccc(OCC(C)(C)C)c1; CC(C)c1c[c]ccc1 + CC(C)(C)C[O]; 424.3
- acetyl: CC(=O)COc1cccc(C(C)C)c1; CC(=O)C[O] + CC(C)c1c[c]ccc1; 424.5
- carboxy: CC(C)c1cccc(OCC(=O)O)c1; CC(C)c1c[c]ccc1 + [O]CC(=O)O; 424.7
- H: COc1cccc(C(C)C)c1; C[O] + CC(C)c1c[c]ccc1; 425.1
- nitro: CC(C)c1cccc(OC[N+](=O)[O-])c1; CC(C)c1c[c]ccc1 + [O]C[N+](=O)[O-]; 425.1
- formyl: CC(C)c1cccc(OCC=O)c1; CC(C)c1c[c]ccc1 + [O]CC=O; 425.4
- trifluoromethyl: CC(C)c1cccc(OCC(F)(F)F)c1; CC(C)c1c[c]ccc1 + [O]CC(F)(F)F; 425.5
- phenyl: CC(C)c1cccc(OCc2ccccc2)c1; CC(C)c1c[c]ccc1 + [O]Cc1ccccc1; 425.7
- vinyl: C=CCOc1cccc(C(C)C)c1; C=CC[O] + CC(C)c1c[c]ccc1; 425.7
- isopropyl: CC(C)COc1cccc(C(C)C)c1; CC(C)C[O] + CC(C)c1c[c]ccc1; 425.8
- ethyl: CCCOc1cccc(C(C)C)c1; CCC[O] + CC(C)c1c[c]ccc1; 426.2
- benzyl: CC(C)c1cccc(OCCc2ccccc2)c1; CC(C)c1c[c]ccc1 + [O]CCc1ccccc1; 426.2
- aminomethyl: CC(C)c1cccc(OCCN)c1; CC(C)c1c[c]ccc1 + NCC[O]; 426.3
- methyl: CCOc1cccc(C(C)C)c1; CC[O] + CC(C)c1c[c]ccc1; 426.3
- hydroxymethyl: CC(C)c1cccc(OCCO)c1; CC(C)c1c[c]ccc1 + [O]CCO; 427.1
- ethynyl: C#CCOc1cccc(C(C)C)c1; C#CC[O] + CC(C)c1c[c]ccc1; 427.5
- methylsulfonyl: CC(C)c1cccc(OCS(C)(=O)=O)c1; CC(C)c1c[c]ccc1 + CS(=O)(=O)C[O]; 429.3
- cyano: CC(C)c1cccc(OCC#N)c1; CC(C)c1c[c]ccc1 + N#CC[O]; 430.2
- methoxycarbonyl: COC(=O)COc1cccc(C(C)C)c1; COC(=O)C[O] + CC(C)c1c[c]ccc1; 430.3
- acetamido: CC(=O)NCOc1cccc(C(C)C)c1; CC(=O)NC[O] + CC(C)c1c[c]ccc1; 431.1